Conformers of O=C(CCCl)OCC1CC1 (computed, isolated molecules, atoms numbered as in the SMILES, hydrogens last, from a machine-learned potential, ±0.4 kJ/mol)

conformer,shape,ΔE (kJ/mol)
1,O1-C2-C3-C4 -2°; C2-C3-C4-Cl5 179°; O1-C2-O6-C7 -3°; C2-O6-C7-C8 -93°; O6-C7-C8-C9 156°,0.0
2,O1-C2-C3-C4 -5°; C2-C3-C4-Cl5 178°; O1-C2-O6-C7 -2°; C2-O6-C7-C8 -78°; O6-C7-C8-C9 -145°,0.4
3,O1-C2-C3-C4 -38°; C2-C3-C4-Cl5 -70°; O1-C2-O6-C7 -1°; C2-O6-C7-C8 -96°; O6-C7-C8-C9 84°,0.9
4,O1-C2-C3-C4 1°; C2-C3-C4-Cl5 -180°; O1-C2-O6-C7 -1°; C2-O6-C7-C8 -180°; O6-C7-C8-C9 -152°,1.2
5,O1-C2-C3-C4 38°; C2-C3-C4-Cl5 69°; O1-C2-O6-C7 1°; C2-O6-C7-C8 -178°; O6-C7-C8-C9 152°,1.6